# Calculated conformers (gas phase, atoms numbered as in the SMILES, hydrogens last, machine-learned potential, ±0.004 eV)

## C=C[C@@H](COC)S/C=C/C#CC

conformer: shape, ΔE (eV)
1: C1-C2-C3-C4 126°; C2-C3-C4-O5 62°; C3-C4-O5-C6 179°; C2-C3-S7-C8 70°; C3-S7-C8-C9 150°, 0.000
2: C1-C2-C3-C4 125°; C2-C3-C4-O5 -178°; C3-C4-O5-C6 -179°; C2-C3-S7-C8 59°; C3-S7-C8-C9 153°, 0.017
3: C1-C2-C3-C4 126°; C2-C3-C4-O5 -66°; C3-C4-O5-C6 180°; C2-C3-S7-C8 63°; C3-S7-C8-C9 -169°, 0.025
4: C1-C2-C3-C4 -11°; C2-C3-C4-O5 -171°; C3-C4-O5-C6 -174°; C2-C3-S7-C8 158°; C3-S7-C8-C9 164°, 0.050
5: C1-C2-C3-C4 118°; C2-C3-C4-O5 -174°; C3-C4-O5-C6 -175°; C2-C3-S7-C8 164°; C3-S7-C8-C9 -178°, 0.055

## C=C[C@@H](COC)S/C=C\NC(C)=O

1: C1-C2-C3-C4 124°; C2-C3-C4-O5 58°; C3-C4-O5-C6 -174°; C2-C3-S7-C8 180°; C3-S7-C8-C9 94°; hydrogen bond N10-H···O5 2.29 Å, 0.000
2: C1-C2-C3-C4 125°; C2-C3-C4-O5 61°; C3-C4-O5-C6 -175°; C2-C3-S7-C8 179°; C3-S7-C8-C9 92°; hydrogen bond N10-H···O5 2.14 Å, 0.084
3: C1-C2-C3-C4 -8°; C2-C3-C4-O5 -170°; C3-C4-O5-C6 -176°; C2-C3-S7-C8 114°; C3-S7-C8-C9 78°; hydrogen bond N10-H···O5 1.88 Å, 0.111
4: C1-C2-C3-C4 -9°; C2-C3-C4-O5 65°; C3-C4-O5-C6 176°; C2-C3-S7-C8 -17°; C3-S7-C8-C9 -79°; hydrogen bond N10-H···O5 1.85 Å, 0.134
5: C1-C2-C3-C4 123°; C2-C3-C4-O5 -53°; C3-C4-O5-C6 -69°; C2-C3-S7-C8 124°; C3-S7-C8-C9 -68°, 0.140

## C=C[C@@H](COC)S/C=C/Oc1ccccc1

1: C1-C2-C3-C4 132°; C2-C3-C4-O5 61°; C3-C4-O5-C6 178°; C2-C3-S7-C8 76°; C3-S7-C8-C9 -106°, 0.000
2: C1-C2-C3-C4 133°; C2-C3-C4-O5 -66°; C3-C4-O5-C6 179°; C2-C3-S7-C8 60°; C3-S7-C8-C9 116°, 0.040
3: C1-C2-C3-C4 118°; C2-C3-C4-O5 -177°; C3-C4-O5-C6 179°; C2-C3-S7-C8 166°; C3-S7-C8-C9 -116°, 0.078
4: C1-C2-C3-C4 115°; C2-C3-C4-O5 180°; C3-C4-O5-C6 69°; C2-C3-S7-C8 162°; C3-S7-C8-C9 108°, 0.080
5: C1-C2-C3-C4 -13°; C2-C3-C4-O5 -168°; C3-C4-O5-C6 -177°; C2-C3-S7-C8 157°; C3-S7-C8-C9 121°, 0.114